Bond dissociation enthalpy by substituent, computed (gas phase, 298.15 K, ±0.5 kcal/mol)

{"substituent": "aminomethyl", "molecule": "NCN1CCCCC1=O", "product": "NCN1CCC[CH]C1=O + [H]", "bond_dissociation_enthalpy_kcal_per_mol": 93.5}
{"substituent": "amino", "molecule": "NN1CCCCC1=O", "product": "NN1CCC[CH]C1=O + [H]", "bond_dissociation_enthalpy_kcal_per_mol": 93.8}
{"substituent": "acetamido", "molecule": "CC(=O)NN1CCCCC1=O", "product": "CC(=O)NN1CCC[CH]C1=O + [H]", "bond_dissociation_enthalpy_kcal_per_mol": 93.8}
{"substituent": "isopropyl", "molecule": "CC(C)N1CCCCC1=O", "product": "CC(C)N1CCC[CH]C1=O + [H]", "bond_dissociation_enthalpy_kcal_per_mol": 93.3}
{"substituent": "formyl", "molecule": "O=CN1CCCCC1=O", "product": "O=CN1CCC[CH]C1=O + [H]", "bond_dissociation_enthalpy_kcal_per_mol": 92.1}
{"substituent": "phenyl", "molecule": "O=C1CCCCN1c1ccccc1", "product": "O=C1[CH]CCCN1c1ccccc1 + [H]", "bond_dissociation_enthalpy_kcal_per_mol": 92.7}
{"substituent": "nitro", "molecule": "O=C1CCCCN1[N+](=O)[O-]", "product": "O=C1[CH]CCCN1[N+](=O)[O-] + [H]", "bond_dissociation_enthalpy_kcal_per_mol": 93.5}
{"substituent": "hydroxy", "molecule": "O=C1CCCCN1O", "product": "O=C1[CH]CCCN1O + [H]", "bond_dissociation_enthalpy_kcal_per_mol": 93.8}
{"substituent": "chloro", "molecule": "O=C1CCCCN1Cl", "product": "O=C1[CH]CCCN1Cl + [H]", "bond_dissociation_enthalpy_kcal_per_mol": 94.0}
{"substituent": "methylsulfonyl", "molecule": "CS(=O)(=O)N1CCCCC1=O", "product": "CS(=O)(=O)N1CCC[CH]C1=O + [H]", "bond_dissociation_enthalpy_kcal_per_mol": 92.5}
{"substituent": "fluoro", "molecule": "O=C1CCCCN1F", "product": "O=C1[CH]CCCN1F + [H]", "bond_dissociation_enthalpy_kcal_per_mol": 94.5}
{"substituent": "acetoxy", "molecule": "CC(=O)ON1CCCCC1=O", "product": "CC(=O)ON1CCC[CH]C1=O + [H]", "bond_dissociation_enthalpy_kcal_per_mol": 94.3}
{"substituent": "methyl", "molecule": "CN1CCCCC1=O", "product": "CN1CCC[CH]C1=O + [H]", "bond_dissociation_enthalpy_kcal_per_mol": 93.7}
{"substituent": "cyano", "molecule": "N#CN1CCCCC1=O", "product": "N#CN1CCC[CH]C1=O + [H]", "bond_dissociation_enthalpy_kcal_per_mol": 92.9}
{"substituent": "hydroxymethyl", "molecule": "O=C1CCCCN1CO", "product": "O=C1[CH]CCCN1CO + [H]", "bond_dissociation_enthalpy_kcal_per_mol": 93.5}
{"substituent": "bromo", "molecule": "O=C1CCCCN1Br", "product": "O=C1[CH]CCCN1Br + [H]", "bond_dissociation_enthalpy_kcal_per_mol": 94.0}
{"substituent": "cyclopropyl", "molecule": "O=C1CCCCN1C1CC1", "product": "O=C1[CH]CCCN1C1CC1 + [H]", "bond_dissociation_enthalpy_kcal_per_mol": 93.4}
{"substituent": "ethynyl", "molecule": "C#CN1CCCCC1=O", "product": "C#CN1CCC[CH]C1=O + [H]", "bond_dissociation_enthalpy_kcal_per_mol": 92.9}
{"substituent": "trifluoromethyl", "molecule": "O=C1CCCCN1C(F)(F)F", "product": "O=C1[CH]CCCN1C(F)(F)F + [H]", "bond_dissociation_enthalpy_kcal_per_mol": 93.0}
{"substituent": "methoxycarbonyl", "molecule": "COC(=O)N1CCCCC1=O", "product": "COC(=O)N1CCC[CH]C1=O + [H]", "bond_dissociation_enthalpy_kcal_per_mol": 92.3}

{"substituent": "acetamido", "molecule": "CC(=O)NCC(=O)CC=O", "product": "CC(=O)N[CH]C(=O)CC=O + [H]", "bond_dissociation_enthalpy_kcal_per_mol": 80.3}
{"substituent": "vinyl", "molecule": "C=CCC(=O)CC=O", "product": "C=C[CH]C(=O)CC=O + [H]", "bond_dissociation_enthalpy_kcal_per_mol": 80.0}
{"substituent": "acetyl", "molecule": "CC(=O)CC(=O)CC=O", "product": "CC(=O)[CH]C(=O)CC=O + [H]", "bond_dissociation_enthalpy_kcal_per_mol": 91.3}
{"substituent": "cyano", "molecule": "N#CCC(=O)CC=O", "product": "N#C[CH]C(=O)CC=O + [H]", "bond_dissociation_enthalpy_kcal_per_mol": 90.3}
{"substituent": "methoxycarbonyl", "molecule": "COC(=O)CC(=O)CC=O", "product": "COC(=O)[CH]C(=O)CC=O + [H]", "bond_dissociation_enthalpy_kcal_per_mol": 92.0}
{"substituent": "methylsulfonyl", "molecule": "CS(=O)(=O)CC(=O)CC=O", "product": "CS(=O)(=O)[CH]C(=O)CC=O + [H]", "bond_dissociation_enthalpy_kcal_per_mol": 97.5}
{"substituent": "isopropyl", "molecule": "CC(C)CC(=O)CC=O", "product": "CC(C)[CH]C(=O)CC=O + [H]", "bond_dissociation_enthalpy_kcal_per_mol": 91.4}
{"substituent": "ethyl", "molecule": "CCCC(=O)CC=O", "product": "CC[CH]C(=O)CC=O + [H]", "bond_dissociation_enthalpy_kcal_per_mol": 91.2}
{"substituent": "methylthio", "molecule": "CSCC(=O)CC=O", "product": "CS[CH]C(=O)CC=O + [H]", "bond_dissociation_enthalpy_kcal_per_mol": 84.8}
{"substituent": "methyl", "molecule": "CCC(=O)CC=O", "product": "C[CH]C(=O)CC=O + [H]", "bond_dissociation_enthalpy_kcal_per_mol": 90.8}
{"substituent": "formyl", "molecule": "O=CCC(=O)CC=O", "product": "O=C[CH]C(=O)CC=O + [H]", "bond_dissociation_enthalpy_kcal_per_mol": 90.3}
{"substituent": "acetoxy", "molecule": "CC(=O)OCC(=O)CC=O", "product": "CC(=O)O[CH]C(=O)CC=O + [H]", "bond_dissociation_enthalpy_kcal_per_mol": 89.6}
{"substituent": "nitro", "molecule": "O=CCC(=O)C[N+](=O)[O-]", "product": "O=CCC(=O)[CH][N+](=O)[O-] + [H]", "bond_dissociation_enthalpy_kcal_per_mol": 94.7}
{"substituent": "H", "molecule": "CC(=O)CC=O", "product": "[CH2]C(=O)CC=O + [H]", "bond_dissociation_enthalpy_kcal_per_mol": 95.9}
{"substituent": "cyclopropyl", "molecule": "O=CCC(=O)CC1CC1", "product": "O=CCC(=O)[CH]C1CC1 + [H]", "bond_dissociation_enthalpy_kcal_per_mol": 87.3}
{"substituent": "carbamoyl", "molecule": "NC(=O)CC(=O)CC=O", "product": "NC(=O)[CH]C(=O)CC=O + [H]", "bond_dissociation_enthalpy_kcal_per_mol": 91.3}
{"substituent": "mercapto", "molecule": "O=CCC(=O)CS", "product": "O=CCC(=O)[CH]S + [H]", "bond_dissociation_enthalpy_kcal_per_mol": 80.8}
{"substituent": "ethynyl", "molecule": "C#CCC(=O)CC=O", "product": "C#C[CH]C(=O)CC=O + [H]", "bond_dissociation_enthalpy_kcal_per_mol": 84.8}
{"substituent": "amino", "molecule": "NCC(=O)CC=O", "product": "N[CH]C(=O)CC=O + [H]", "bond_dissociation_enthalpy_kcal_per_mol": 76.3}
{"substituent": "hydroxy", "molecule": "O=CCC(=O)CO", "product": "O=CCC(=O)[CH]O + [H]", "bond_dissociation_enthalpy_kcal_per_mol": 80.0}

{"substituent": "trifluoromethoxy", "molecule": "O=C(COC(F)(F)F)OC(=O)CC(F)F", "product": "O=C([CH]C(F)F)OC(=O)COC(F)(F)F + [H]", "bond_dissociation_enthalpy_kcal_per_mol": 98.4}
{"substituent": "hydroxymethyl", "molecule": "O=C(CCO)OC(=O)CC(F)F", "product": "O=C([CH]C(F)F)OC(=O)CCO + [H]", "bond_dissociation_enthalpy_kcal_per_mol": 98.0}
{"substituent": "H", "molecule": "CC(=O)OC(=O)CC(F)F", "product": "CC(=O)OC(=O)[CH]C(F)F + [H]", "bond_dissociation_enthalpy_kcal_per_mol": 98.6}
{"substituent": "tert-butyl", "molecule": "CC(C)(C)CC(=O)OC(=O)CC(F)F", "product": "CC(C)(C)CC(=O)OC(=O)[CH]C(F)F + [H]", "bond_dissociation_enthalpy_kcal_per_mol": 98.1}
{"substituent": "4-methylphenyl", "molecule": "Cc1ccc(CC(=O)OC(=O)CC(F)F)cc1", "product": "Cc1ccc(CC(=O)OC(=O)[CH]C(F)F)cc1 + [H]", "bond_dissociation_enthalpy_kcal_per_mol": 98.8}
{"substituent": "propynyl", "molecule": "CC#CCC(=O)OC(=O)CC(F)F", "product": "CC#CCC(=O)OC(=O)[CH]C(F)F + [H]", "bond_dissociation_enthalpy_kcal_per_mol": 97.8}